# Calculated isomers (isolated molecules, 298.15 K)

## C9H16N2O3 (±0.2 kcal/mol)

| isomer | enthalpy above the lowest of these (kcal/mol) |
| --- | --- |
| CC(=O)N[C@@]12CCNC[C@H]1COCO2 | 2.3 |
| CC(=O)N[C@@]12CCNC[C@@H]1COCO2 | 0.0 |

## C6H5F2N7S (±0.3 kcal/mol)

| isomer | enthalpy above the lowest of these (kcal/mol) |
| --- | --- |
| Cc1nc(/N=C/n2nnc(C(F)F)n2)ns1 | 0.0 |
| Cc1nc(/N=C\n2nnc(C(F)F)n2)ns1 | 3.1 |

## C9H10N2O2S (±0.2 kcal/mol)

| isomer | enthalpy above the lowest of these (kcal/mol) |
| --- | --- |
| CSCC(=O)O/N=C/c1ccncc1 | 0.0 |
| CSCC(=O)O/N=C\c1ccncc1 | 2.5 |

## C10H13N3O2 (±0.2 kcal/mol)

| isomer | enthalpy above the lowest of these (kcal/mol) |
| --- | --- |
| NC(=O)/C=C/c1ccc(NCCO)nc1 | 0.0 |
| NC(=O)/C=C\c1ccc(NCCO)nc1 | 4.2 |

## C14H11ClO2S (±0.8 kcal/mol)

| isomer | enthalpy above the lowest of these (kcal/mol) |
| --- | --- |
| O=C(/C=C(\O)c1cccs1)Cc1ccc(Cl)cc1 | 0.0 |
| O=C(Cc1ccc(Cl)cc1)C(=O)Cc1cccs1 | 6.2 |

## C9H17O5P (±0.2 kcal/mol)

| isomer | enthalpy above the lowest of these (kcal/mol) |
| --- | --- |
| COP(=O)(OC)O[C@@H]1C[C@@H](C2CC2)CO1 | 0.1 |
| COP(=O)(OC)O[C@@H]1C[C@H](C2CC2)CO1 | 0.0 |

## C12H15N3O (±0.7 kcal/mol)

| isomer | enthalpy above the lowest of these (kcal/mol) |
| --- | --- |
| CC(=O)C[C@@](N)(C#N)Cc1ccc(N)cc1 | 10.2 |
| CC(C)[C@@](O)(c1ccccc1)c1ncn[nH]1 | 11.2 |
| CO[C@@H](N)N(C)c1cnc2ccccc2c1 | 22.3 |
| CC(=O)Nc1cccc2cc(N(C)C)[nH]c12 | 0.0 |
| CO/C(Cc1ccc(C#N)cc1)=N/CCN | 29.2 |
| CN(Cc1ccc(C#N)cc1)C(=O)CCN | 11.4 |
| O=C([C@@H]1CCc2cnccc21)N1CCCN1 | 26.9 |
| CN(CCC#N)C(=O)Cc1ccc(N)cc1 | 7.1 |

## C12H12O3 (±0.2 kcal/mol)

| isomer | enthalpy above the lowest of these (kcal/mol) |
| --- | --- |
| C=C[C@@H](O/C=C/C(=O)O)c1ccccc1 | 0.0 |
| C=C[C@@H](O/C=C\C(=O)O)c1ccccc1 | 3.3 |